**Calculated enthalpies of isomers (gas phase, 298.15 K)**

**C13H16BN5O3 (±0.9 kcal/mol)**

isomer: enthalpy above the lowest of these (kcal/mol)
OB(O)[C@H]1OCC[C@@]1(Cn1cncn1)/N=N/c1ccccc1: 52.9
O=C(Nc1cnc2ncncc2c1B(O)O)N1CCCCC1: 0.0

**C8H8F6O (±0.2 kcal/mol)**

O=C1CC[C@H](C(F)(F)F)C[C@H]1C(F)(F)F: 0.1
O=C1CC[C@H](C(F)(F)F)C[C@@H]1C(F)(F)F: 0.0

**C9H14 (±0.19 kcal/mol)**

C=CC[C@H]1C[C@H]1/C=C\C: 1.4
C=CC[C@H]1C[C@@H]1/C=C/C: 0.5
C=CC[C@H]1C[C@H]1/C=C/C: 0.3
C=CC[C@H]1C[C@@H]1/C=C\C: 0.0

**C5H10BNO4 (±0.5 kcal/mol)**

COC[C@H]1C(=O)N[C@H]1B(O)O: 36.6
CO/C(CC=O)=N/CB(O)O: 39.0
CC(=O)CNC(=O)CB(O)O: 0.0
NC[C@H](O)/C=C\C(=O)B(O)O: 40.7
CC(=O)C/C(CB(O)O)=N\O: 45.5
C=C(C)N[C@H](B(O)O)C(=O)O: 14.6
CC(=O)C[C@H](CB(O)O)N=O: 67.1
C=C[C@H](N)OC(=O)CB(O)O: 16.5

**C13H18O (±0.6 kcal/mol)**

c1ccc(CCOCC2CCC2)cc1: 34.9
CC(=O)Cc1cccc(C(C)(C)C)c1: 0.0
CC[C@H]1CCC[C@@H](c2ccccc2)O1: 5.3
OC[C@H]1CCCC[C@@H]1c1ccccc1: 2.2
O[C@H](c1ccccc1)C1CCCCC1: 0.6
CC(=O)Cc1ccc(C(C)(C)C)cc1: 0.3

**C5H11N3O3 (±0.5 kcal/mol)**

COC(=O)CNC(=O)C(N)N: 19.1
NCCOC(=O)NCC(N)=O: 10.3
CC(=O)NC[C@](N)(O)C(N)=O: 0.0
CO/C(CCN)=N/C[N+](=O)[O-]: 109.7
CN(C)NC(=O)NCC(=O)O: 31.1
CN(C)COC(=N)C[N+](=O)[O-]: 113.0
CC(=O)NC[C@H](N)C[N+](=O)[O-]: 81.2
CN(C)CC(=O)CN[N+](=O)[O-]: 121.3
CC(=O)NCOC(=O)C(N)N: 16.7
O=[N+]([O-])N1CCN(CO)CC1: 117.7
CC(=O)N[C@H](N)C(=O)NCO: 8.3
CC(C)(C)NC(=O)N[N+](=O)[O-]: 86.5